**Conformers of C=C(C)CN(C)/C=C/C(C)C, calculated (gas phase, atoms numbered as in the SMILES, hydrogens last, ±0.004 eV)**

conformer: shape | relative energy (eV)
1: C1-C2-C4-N5 -119°; C2-C4-N5-C6 59°; C4-N5-C7-C8 151°; C7-C8-C9-C10 -115° | 0.000
2: C1-C2-C4-N5 119°; C2-C4-N5-C6 -60°; C4-N5-C7-C8 -152°; C7-C8-C9-C10 -3° | 0.020
3: C1-C2-C4-N5 -9°; C2-C4-N5-C6 -74°; C4-N5-C7-C8 -157°; C7-C8-C9-C10 -123° | 0.028
4: C1-C2-C4-N5 8°; C2-C4-N5-C6 74°; C4-N5-C7-C8 157°; C7-C8-C9-C10 3° | 0.048
5: C1-C2-C4-N5 -9°; C2-C4-N5-C6 -74°; C4-N5-C7-C8 -157°; C7-C8-C9-C10 -4° | 0.050